Reaction enthalpies from bond strengths (computed, gas phase, 298.15 K, bond dissociation enthalpies in kJ/mol, ±2 kJ/mol)

COC(=O)NC(=O)NCC(C)=O + hydrogen peroxide (OO) → CC(=O)CO + COC(=O)NC(=O)NO
Broken: C-N in COC(=O)NC(=O)NCC(C)=O 393.1, O-O in hydrogen peroxide (OO) 209.5
Formed: C-O in CC(=O)CO 378.1, N-O in COC(=O)NC(=O)NO 297.8
ΔH = 602.6 - 675.9 = -73.3 kJ/mol